Computed positions (Å) and forces (eV/Å, ±0.009), one bond to hydrogen stretched or pressed. Atoms in the order of the SMILES, hydrogens last

molecule,bond,relaxed length (Å),length (Å),"force on H, away from its neighbour (eV/Å)",energy above the relaxed shape (eV)
O=C(Cc1ccc(Cl)cc1)OC[N+](=O)[O-],C10–H21,1.082,0.952,6.629,0.378
COCC(=N)OCc1ccc([N+](=O)[O-])cc1,C1–H18,1.093,1.420,-4.266,0.951
O=C(/C=C\[C@@H](O)C1CC1)C1CC1,C3–H13,1.083,0.997,3.832,0.152

## O=C(Cc1ccc(Cl)cc1)OC[N+](=O)[O-]

atom x y z Fx Fy Fz
O1 -2.551 -0.537 -0.349 0.007 0.005 0.000
C2 -1.540 -0.414 0.279 -0.006 -0.014 -0.001
C3 -0.438 -1.428 0.418 -0.002 0.006 -0.011
C4 0.820 -0.959 -0.271 0.144 0.068 0.040
C5 1.846 -0.349 0.448 -0.018 -0.016 -0.024
C6 2.991 0.107 -0.194 -0.050 -0.018 0.024
C7 3.101 -0.047 -1.568 0.029 0.011 -0.059
Cl8 4.522 0.522 -2.376 0.007 -0.002 0.002
C9 2.093 -0.651 -2.306 0.053 0.034 0.108
C10 0.955 -1.105 -1.651 4.664 2.807 3.390
O11 -1.229 0.729 0.966 -0.008 -0.002 0.011
C12 -2.218 1.698 0.956 -0.005 0.014 -0.019
N13 -3.297 1.379 1.968 0.016 0.001 0.002
O14 -4.168 2.227 2.057 -0.001 -0.005 0.001
O15 -3.221 0.345 2.597 -0.010 0.002 -0.002
H16 -0.800 -2.356 -0.017 -0.010 0.003 0.007
H17 -0.253 -1.580 1.481 0.000 0.000 -0.006
H18 1.751 -0.230 1.518 0.006 0.011 0.021
H19 3.790 0.575 0.361 0.012 0.009 0.009
H20 2.201 -0.767 -3.374 -0.004 -0.001 -0.015
H21 0.260 -1.521 -2.151 -4.831 -2.899 -3.493
H22 -2.734 1.776 0.004 0.011 -0.003 0.014
H23 -1.785 2.640 1.271 -0.005 -0.012 -0.001

## COCC(=N)OCc1ccc([N+](=O)[O-])cc1

atom x y z Fx Fy Fz
C1 -3.238 2.103 -3.075 -1.989 -2.326 -1.149
O2 -2.030 1.407 -2.854 -0.660 0.163 -0.176
C3 -2.193 0.384 -1.912 0.038 -0.063 0.135
C4 -0.861 -0.273 -1.675 -0.042 -0.004 0.012
N5 0.251 0.046 -2.179 0.030 0.034 -0.031
O6 -1.016 -1.299 -0.814 -0.006 0.017 -0.006
C7 0.186 -1.989 -0.437 0.016 0.006 -0.011
C8 0.891 -1.278 0.683 -0.001 0.001 0.015
C9 0.395 -1.381 1.983 0.004 0.009 0.033
C10 1.019 -0.727 3.036 0.011 0.000 -0.032
C11 2.148 0.029 2.760 -0.022 -0.010 0.013
N12 2.818 0.725 3.866 -0.003 -0.002 0.021
O13 2.359 0.578 4.989 -0.011 -0.003 0.001
O14 3.793 1.411 3.597 0.021 0.008 -0.014
C15 2.668 0.151 1.482 0.021 0.005 -0.011
C16 2.027 -0.508 0.441 -0.001 -0.015 -0.021
H17 -3.593 2.574 -2.154 -0.225 -0.269 -0.072
H18 -4.246 1.230 -3.563 2.989 2.658 1.483
H19 -3.037 2.870 -3.817 -0.164 -0.214 -0.139
H20 -2.564 0.777 -0.958 0.002 -0.018 -0.028
H21 -2.907 -0.371 -2.260 -0.004 0.051 -0.038
H22 0.107 0.835 -2.804 0.021 -0.024 0.012
H23 0.832 -2.088 -1.305 -0.002 -0.005 0.000
H24 -0.155 -2.968 -0.112 -0.005 -0.006 -0.001
H25 -0.487 -1.978 2.174 0.004 0.000 -0.007
H26 0.656 -0.797 4.048 -0.009 0.001 0.008
H27 3.549 0.750 1.318 -0.010 0.001 0.001
H28 2.394 -0.416 -0.571 -0.002 0.005 0.003

## O=C(/C=C\[C@@H](O)C1CC1)C1CC1

atom x y z Fx Fy Fz
O1 -1.086 -1.268 0.263 -0.061 -0.010 0.003
C2 0.071 -1.650 0.136 -0.011 0.062 0.006
C3 1.225 -0.729 0.184 -3.311 1.575 -0.522
C4 1.145 0.602 0.031 -0.090 -0.025 0.007
C5 -0.118 1.399 -0.209 0.022 0.006 -0.011
O6 -0.936 1.406 0.947 -0.010 -0.015 0.002
C7 0.223 2.821 -0.573 -0.008 -0.009 -0.002
C8 -0.765 3.920 -0.340 0.029 0.024 -0.036
C9 0.474 3.827 0.512 -0.009 0.006 0.012
C10 0.377 -3.085 -0.064 0.031 0.002 -0.011
C11 -0.525 -4.080 0.640 0.013 -0.003 0.007
C12 -0.644 -3.903 -0.827 0.003 0.002 0.014
H13 2.119 -1.150 0.318 3.436 -1.614 0.520
H14 2.067 1.172 0.087 0.012 -0.002 -0.001
H15 -0.666 0.938 -1.038 0.006 0.000 0.001
H16 -1.268 0.501 1.010 0.007 0.015 0.001
H17 0.839 2.902 -1.460 -0.005 -0.001 0.007
H18 -0.820 4.710 -1.073 -0.003 -0.010 0.017
H19 -1.696 3.644 0.129 -0.016 -0.007 0.011
H20 1.255 4.556 0.358 -0.001 0.002 0.001
H21 0.336 3.492 1.529 0.003 0.002 -0.010
H22 1.417 -3.349 -0.181 -0.018 0.008 0.004
H23 -0.053 -4.971 1.021 -0.008 -0.006 -0.003
H24 -1.298 -3.643 1.254 0.001 0.000 0.000
H25 -1.497 -3.352 -1.190 -0.006 0.008 -0.006
H26 -0.255 -4.673 -1.475 -0.005 -0.011 -0.010